# Conformers, calculated (isolated molecules, atoms numbered as in the SMILES, hydrogens last, from a machine-learned potential, ±0.1 kcal/mol)

## Cc1nccn1[C@@H](F)C(N)=O

conformer,shape,relative energy (kcal/mol)
1,C5-N6-C7-F8 -83°; N6-C7-C9-N10 -110°; C7-C9-N10-H18 -8°,0.00
2,C5-N6-C7-F8 100°; N6-C7-C9-N10 -133°; C7-C9-N10-H18 -178°,0.57
3,C5-N6-C7-F8 119°; N6-C7-C9-N10 40°; C7-C9-N10-H18 -180°,2.74
4,C5-N6-C7-F8 -73°; N6-C7-C9-N10 43°; C7-C9-N10-H18 -178°,2.78

## C=C[C@@H](CO)N/C=C/CC(=O)O

conformer,shape,relative energy (kcal/mol)
1,C1-C2-C3-C4 127°; C2-C3-C4-O5 64°; C3-C4-O5-H19 50°; C2-C3-N6-C7 153°; C3-N6-C7-C8 14°,0.00
2,C1-C2-C3-C4 119°; C2-C3-C4-O5 -179°; C3-C4-O5-H19 -41°; C2-C3-N6-C7 71°; C3-N6-C7-C8 -143°,0.06
3,C1-C2-C3-C4 105°; C2-C3-C4-O5 -68°; C3-C4-O5-H19 57°; C2-C3-N6-C7 154°; C3-N6-C7-C8 13°,0.75
4,C1-C2-C3-C4 115°; C2-C3-C4-O5 179°; C3-C4-O5-H19 -173°; C2-C3-N6-C7 66°; C3-N6-C7-C8 145°,0.76
5,C1-C2-C3-C4 116°; C2-C3-C4-O5 -173°; C3-C4-O5-H19 -64°; C2-C3-N6-C7 150°; C3-N6-C7-C8 12°,1.02

## O=[N+]([O-])c1ccc(/C=C/[C@@H](O)[N+](=O)[O-])cc1

conformer,shape,relative energy (kcal/mol)
1,O1-N2-C4-C5 0°; C6-C7-C8-C9 15°; C8-C9-C10-O11 5°; C9-C10-O11-H22 85°; C9-C10-N12-O13 75°; hydrogen bond O11-H···O14 2.08 Å,0.00
2,O1-N2-C4-C5 0°; C6-C7-C8-C9 164°; C8-C9-C10-O11 127°; C9-C10-O11-H22 74°; C9-C10-N12-O13 -89°,0.99
3,O1-N2-C4-C5 -179°; C6-C7-C8-C9 -13°; C8-C9-C10-O11 -122°; C9-C10-O11-H22 64°; C9-C10-N12-O13 87°,1.27

## COc1ccc(/C=C/S(C)(=O)=O)cc1

conformer,shape,relative energy (kcal/mol)
1,C1-O2-C3-C4 1°; C5-C6-C7-C8 179°; C7-C8-S9-C10 111°,0.00
2,C1-O2-C3-C4 0°; C5-C6-C7-C8 5°; C7-C8-S9-C10 -111°,0.26